# Calculated bond lengths and angles of CSC[C@@H](C#N)C(=O)O (isolated molecules, atoms numbered as in the SMILES, hydrogens last)

bond: length (Å)
- C1-S2: 1.802
- S2-C3: 1.799
- C3-C4: 1.538
- C4-C5: 1.465
- C5#N6: 1.156
- C4-C7: 1.521
- C7=O8: 1.199
- C7-O9: 1.339
- C1-H10: 1.089
- C1-H11: 1.087
- C1-H12: 1.088
- C3-H13: 1.088
- C3-H14: 1.089
- C4-H15: 1.088
- O9-H16: 0.966

angle: value (degrees)
- C1-S2-C3: 100.1
- S2-C3-C4: 113.4
- C3-C4-C5: 109.8
- C3-C4-C7: 111.3
- C5-C4-C7: 111.2
- C4-C5-N6: 178.2
- C4-C7-O8: 124.0
- C4-C7-O9: 111.4
- O8-C7-O9: 124.6